Bonds broken and formed, calculated (gas phase, 298.15 K, bond dissociation enthalpies in kcal/mol, ±0.6 kcal/mol):

CC(=O)ON=Cc1ccc(N)cc1 + BrBr (bromine) -> CC(=O)ON=CBr + Nc1ccc(Br)cc1: ΔH 3.1 kcal/mol
  broken: C-C in CC(=O)ON=Cc1ccc(N)cc1 114.5, Br-Br in BrBr (bromine) 46.0
  formed: C-Br in CC(=O)ON=CBr 74.4, C-Br in Nc1ccc(Br)cc1 83.0